# Calculated reaction thermochemistry (isolated molecules, 298.15 K, ±0.5 to 1.2 kcal/mol)

reaction	ΔH (kcal/mol)	ΔG (kcal/mol)
COC(N)OB(OCOc1ccnnn1)c1cccc(Br)n1 + ClCl (chlorine) -> NC(OCCl)OB(OCOc1ccnnn1)c1cccc(Br)n1 + Cl (hydrogen chloride)	-27.3	-25.9
COC(N)OB(OCOc1ccnnn1)c1cccc(Br)n1 + O[N+](=O)[O-] (nitric acid) -> COC(N)OB(OCOc1ccnnn1)c1ccc([N+](=O)[O-])c(Br)n1 + O (water)	-15.2	-14.5
COC(N)OB(OCOc1ccnnn1)c1cccc(Br)n1 + ClCl (chlorine) -> COC(N)OB(OCOc1ccnnn1)c1ccc(Cl)c(Br)n1 + Cl (hydrogen chloride)	-21.8	-21.4
COC(N)OB(OCOc1ccnnn1)c1cccc(Br)n1 + Cl (hydrogen chloride) -> COC(N)OB(OCOc1ccnnn1)c1cccc(Cl)n1 + Br (hydrogen bromide)	3.0	2.6
COC(N)OB(OCOc1ccnnn1)c1cccc(Br)n1 + O[N+](=O)[O-] (nitric acid) -> COC(N)OB(OCOc1cc([N+](=O)[O-])nnn1)c1cccc(Br)n1 + O (water)	-20.1	-18.5
COC(N)OB(OCOc1ccnnn1)c1cccc(Br)n1 + ClCl (chlorine) -> COC(N)OB(OCOc1ccnnn1)c1nc(Br)ccc1Cl + Cl (hydrogen chloride)	-22.8	-22.6
COC(N)OB(OCOc1ccnnn1)c1cccc(Br)n1 + ClCl (chlorine) -> COC(N)(Cl)OB(OCOc1ccnnn1)c1cccc(Br)n1 + Cl (hydrogen chloride)	-29.4	-28.5
C=C(C)CC(=O)N=CS(C)(=O)=O + [H][H] (hydrogen) -> C=C(C)CC(=O)NCS(C)(=O)=O	-42.8	-34.2
C=C(C)CC(=O)N=CS(C)(=O)=O + O (water) -> CC(CO)CC(=O)N=CS(C)(=O)=O	-8.1	3.7
C=C(C)CC(=O)N=CS(C)(=O)=O + C (methane) -> C=C(C)C (isobutene) + CC(=O)N=CS(C)(=O)=O	1.9	-0.5
C=C(C)CC(=O)N=CS(C)(=O)=O + ClCl (chlorine) -> C=C(C)C(Cl)C(=O)N=CS(C)(=O)=O + Cl (hydrogen chloride)	-24.7	-24.7
C=C(C)CC(=O)N=CS(C)(=O)=O + Cl (hydrogen chloride) -> CC(C)(Cl)CC(=O)N=CS(C)(=O)=O	-15.8	-4.2
C=C(C)CC(=O)N=CS(C)(=O)=O + Cl (hydrogen chloride) -> CC(CCl)CC(=O)N=CS(C)(=O)=O	-13.7	-2.3
C=C(C)CC(=O)N=CS(C)(=O)=O + Br (hydrogen bromide) -> CC(CBr)CC(=O)N=CS(C)(=O)=O	-14.4	-3.0
C=C(C)CC(=O)N=CS(C)(=O)=O + ClCl (chlorine) -> C=C(C)CC(=O)N=CS(=O)(=O)CCl + Cl (hydrogen chloride)	-20.1	-20.1
O=C(O)C=CC(F)F -> C=CC(F)F + O=C=O (carbon dioxide)	-6.5	-17.0
O=C(O)C=CC(F)F + C=CC=C (1,3-butadiene) -> O=C(O)C1CC=CCC1C(F)F	-42.3	-27.2
O=C(O)C=CC(F)F + O (water) -> O=C(O)CC(O)C(F)F	-14.0	-2.2
O=C(O)C=CC(F)F + [H][H] (hydrogen) -> O=C(O)CCC(F)F	-32.7	-24.0
O=C(O)C=CC(F)F + C (methane) -> C=CC(=O)O (acrylic acid) + CC(F)F	-0.2	-1.8
O=C(O)C=CC(F)F + Cl (hydrogen chloride) -> O=C(O)C(Cl)CC(F)F	-12.8	-1.8
O=C(O)C=CC(F)F + ClCl (chlorine) -> O=C(O)C=CC(F)(F)Cl + Cl (hydrogen chloride)	-29.3	-28.3
O=C(O)C=CC(F)F + BrBr (bromine) -> O=C(O)C(Br)C(Br)C(F)F	-20.9	-8.9